**Calculated proton affinities of O=c1cc(CO)oc2ccccc12 (isolated molecules, 298.15 K, from a machine-learned potential, ±0.02 eV)**

ion formed: atom; proton affinity (eV)
O=c1cc(C[OH2+])oc2ccccc12: O; 7.859